Enthalpies of homolysis, calculated (isolated molecules, 298.15 K, ±1.8 kJ/mol)

COC=NCCN

| bond | radicals formed | enthalpy of homolysis (kJ/mol) |
| --- | --- | --- |
| C-C | [CH2]N=COC + [CH2]N | 310.3 |
| C-O | [CH3] + NCCN=C[O] | 317.0 |
| C-N | COC=[N] + [CH2]CN | 351.5 |
| C-N | [CH2]CN=COC + [NH2] | 365.5 |
| C-H | COC=N[CH]CN + [H] | 378.0 |
| C-H | COC=NC[CH]N + [H] | 389.2 |
| C-O | C[O] + [CH]=NCCN | 410.9 |
| C-H | [CH2]OC=NCCN + [H] | 414.0 |
| N-H | COC=NCC[NH] + [H] | 420.2 |
| C-H | CO[C]=NCCN + [H] | 429.3 |

COCC=NCBr

| bond | radicals formed | enthalpy of homolysis (kJ/mol) |
| --- | --- | --- |
| C-Br | [CH2]N=CCOC + [Br] | 241.3 |
| C-O | C[O] + [CH2]C=NCBr | 302.4 |
| C-N | COCC=[N] + [CH2]Br | 307.5 |
| C-H | CO[CH]C=NCBr + [H] | 336.9 |
| C-O | [CH3] + [O]CC=NCBr | 351.5 |
| C-H | COCC=N[CH]Br + [H] | 362.3 |
| C-C | [CH2]OC + [CH]=NCBr | 364.0 |
| C-H | [CH2]OCC=NCBr + [H] | 403.6 |
| C-H | COC[C]=NCBr + [H] | 409.2 |